# Conformers (computed, isolated molecules, atoms numbered as in the SMILES, hydrogens last, machine-learned potential, ±0.4 kJ/mol)

## COC(=O)[C@H](NC(=O)c1ccccc1)C(C)(C)C

| conformer | shape | relative energy (kJ/mol) |
| --- | --- | --- |
| 1 | C1-O2-C3-O4 2°; O2-C3-C5-N6 -151°; C3-C5-N6-C7 131°; C5-N6-C7-O8 7°; N6-C7-C9-C10 -20° | 0.00 |
| 2 | C1-O2-C3-O4 2°; O2-C3-C5-N6 -146°; C3-C5-N6-C7 131°; C5-N6-C7-O8 10°; N6-C7-C9-C10 24° | 0.72 |
| 3 | C1-O2-C3-O4 2°; O2-C3-C5-N6 -148°; C3-C5-N6-C7 133°; C5-N6-C7-O8 9°; N6-C7-C9-C10 26° | 0.72 |
| 4 | C1-O2-C3-O4 -1°; O2-C3-C5-N6 27°; C3-C5-N6-C7 132°; C5-N6-C7-O8 6°; N6-C7-C9-C10 25° | 7.05 |
| 5 | C1-O2-C3-O4 0°; O2-C3-C5-N6 28°; C3-C5-N6-C7 131°; C5-N6-C7-O8 6°; N6-C7-C9-C10 -178° | 7.81 |

## OCOCc1cccc2c1CCSC2

| conformer | shape | relative energy (kJ/mol) |
| --- | --- | --- |
| 1 | H15-O1-C2-O3 -64°; O1-C2-O3-C4 -67°; C2-O3-C4-C5 -67°; O3-C4-C5-C6 115° | 0.00 |
| 2 | H15-O1-C2-O3 -65°; O1-C2-O3-C4 -67°; C2-O3-C4-C5 -178°; O3-C4-C5-C6 -112° | 3.93 |
| 3 | H15-O1-C2-O3 -64°; O1-C2-O3-C4 -69°; C2-O3-C4-C5 -180°; O3-C4-C5-C6 -105° | 4.35 |
| 4 | H15-O1-C2-O3 -66°; O1-C2-O3-C4 -70°; C2-O3-C4-C5 175°; O3-C4-C5-C6 111° | 5.29 |
| 5 | H15-O1-C2-O3 -58°; O1-C2-O3-C4 -61°; C2-O3-C4-C5 101°; O3-C4-C5-C6 -115° | 6.51 |

## CC[C@@H]1CC[C@@H](C(=O)OC)CC1

| conformer | shape | relative energy (kJ/mol) |
| --- | --- | --- |
| 1 | C1-C2-C3-C4 -174°; C5-C6-C7-O8 25°; C6-C7-O9-C10 -176°; C2 on C3 equatorial; C7 on C6 equatorial | 0.00 |
| 2 | C1-C2-C3-C4 -63°; C5-C6-C7-O8 18°; C6-C7-O9-C10 -178°; C2 on C3 equatorial; C7 on C6 equatorial | 0.09 |
| 3 | C1-C2-C3-C4 -174°; C5-C6-C7-O8 -119°; C6-C7-O9-C10 180°; C2 on C3 equatorial; C7 on C6 equatorial | 2.64 |
| 4 | C1-C2-C3-C4 62°; C5-C6-C7-O8 -118°; C6-C7-O9-C10 180°; C2 on C3 equatorial; C7 on C6 equatorial | 6.28 |

## CO/C=C/[C@H](C=O)B(O)O

| conformer | shape | relative energy (kJ/mol) |
| --- | --- | --- |
| 1 | C1-O2-C3-C4 0°; C3-C4-C5-C6 -102°; C4-C5-C6-O7 -170°; C4-C5-B8-O9 159°; C5-B8-O9-H18 -5°; hydrogen bond O9-H···O7 1.93 Å | 0.00 |
| 2 | C1-O2-C3-C4 -1°; C3-C4-C5-C6 -113°; C4-C5-C6-O7 -100°; C4-C5-B8-O9 -79°; C5-B8-O9-H18 178°; hydrogen bond O10-H···O7 1.92 Å | 0.59 |
| 3 | C1-O2-C3-C4 -1°; C3-C4-C5-C6 -140°; C4-C5-C6-O7 -11°; C4-C5-B8-O9 -15°; C5-B8-O9-H18 2° | 3.93 |